**Bond dissociation enthalpy by substituent, calculated (gas phase, 298.15 K, machine-learned potential, ±3 kJ/mol)**

substituent	molecule	product	bond dissociation enthalpy (kJ/mol)
tert-butyl	CC(C)(C)CNS(=O)(=O)CC(C)(C)C	CC(C)(C)C[N]S(=O)(=O)CC(C)(C)C + [H]	413
H	CNS(=O)(=O)CC(C)(C)C	C[N]S(=O)(=O)CC(C)(C)C + [H]	416
cyclopropyl	CC(C)(C)CS(=O)(=O)NCC1CC1	CC(C)(C)CS(=O)(=O)[N]CC1CC1 + [H]	422
aminomethyl	CC(C)(C)CS(=O)(=O)NCCN	CC(C)(C)CS(=O)(=O)[N]CCN + [H]	424
amino	CC(C)(C)CS(=O)(=O)NCN	CC(C)(C)CS(=O)(=O)[N]CN + [H]	425
phenyl	CC(C)(C)CS(=O)(=O)NCc1ccccc1	CC(C)(C)CS(=O)(=O)[N]Cc1ccccc1 + [H]	425
methoxy	COCNS(=O)(=O)CC(C)(C)C	COC[N]S(=O)(=O)CC(C)(C)C + [H]	429
methoxycarbonyl	COC(=O)CNS(=O)(=O)CC(C)(C)C	COC(=O)C[N]S(=O)(=O)CC(C)(C)C + [H]	434

substituent	molecule	product	bond dissociation enthalpy (kJ/mol)
mercapto	O=C(CCc1ccccc1)Nc1cccc(S)c1	O=C(CCc1ccccc1)Nc1[c]c(S)ccc1 + [H]	474
H	O=C(CCc1ccccc1)Nc1ccccc1	O=C(CCc1ccccc1)Nc1[c]cccc1 + [H]	474
methyl	Cc1cccc(NC(=O)CCc2ccccc2)c1	Cc1[c]c(NC(=O)CCc2ccccc2)ccc1 + [H]	474
hydroxy	O=C(CCc1ccccc1)Nc1cccc(O)c1	O=C(CCc1ccccc1)Nc1[c]c(O)ccc1 + [H]	475
amino	Nc1cccc(NC(=O)CCc2ccccc2)c1	Nc1[c]c(NC(=O)CCc2ccccc2)ccc1 + [H]	477
bromo	O=C(CCc1ccccc1)Nc1cccc(Br)c1	O=C(CCc1ccccc1)Nc1[c]c(Br)ccc1 + [H]	481
chloro	O=C(CCc1ccccc1)Nc1cccc(Cl)c1	O=C(CCc1ccccc1)Nc1[c]c(Cl)ccc1 + [H]	483
fluoro	O=C(CCc1ccccc1)Nc1cccc(F)c1	O=C(CCc1ccccc1)Nc1[c]c(F)ccc1 + [H]	484

substituent	molecule	product	bond dissociation enthalpy (kJ/mol)
hydroxy	CC(=O)Nc1c[nH]c2cc(O)ccc12	CC(=O)Nc1[c][nH]c2cc(O)ccc12 + [H]	480
cyclopropyl	CC(=O)Nc1c[nH]c2cc(C3CC3)ccc12	CC(=O)Nc1[c][nH]c2cc(C3CC3)ccc12 + [H]	484
vinyl	C=Cc1ccc2c(NC(C)=O)c[nH]c2c1	C=Cc1ccc2c(NC(C)=O)[c][nH]c2c1 + [H]	485
ethynyl	C#Cc1ccc2c(NC(C)=O)c[nH]c2c1	C#Cc1ccc2c(NC(C)=O)[c][nH]c2c1 + [H]	488
methoxycarbonyl	COC(=O)c1ccc2c(NC(C)=O)c[nH]c2c1	COC(=O)c1ccc2c(NC(C)=O)[c][nH]c2c1 + [H]	491
trifluoromethyl	CC(=O)Nc1c[nH]c2cc(C(F)(F)F)ccc12	CC(=O)Nc1[c][nH]c2cc(C(F)(F)F)ccc12 + [H]	494
acetyl	CC(=O)Nc1c[nH]c2cc(C(C)=O)ccc12	CC(=O)Nc1[c][nH]c2cc(C(C)=O)ccc12 + [H]	494
methylsulfonyl	CC(=O)Nc1c[nH]c2cc(S(C)(=O)=O)ccc12	CC(=O)Nc1[c][nH]c2cc(S(C)(=O)=O)ccc12 + [H]	495